Computed geometry (isolated molecules, Å, at the energy minimum)

31
C11H18F2
C -0.2341 -1.1746 -1.0399
H 2.7818 -1.5076 0.3365
H -0.2343 2.0634 1.6537
H -0.4614 2.8093 0.1000
F 2.9267 -2.3198 -2.6304
C -0.9657 2.1924 0.8505
H -2.6612 2.3718 2.1889
H 0.3681 0.8698 -1.1370
H 1.5535 -1.0197 2.5029
H -0.8650 -1.8069 -0.4168
H -0.7235 -1.0830 -2.0098
C 1.1781 -1.7903 -1.1419
H -0.0430 -0.2672 2.4198
H 0.2543 -1.7948 1.6023
H 1.0326 -2.4694 -3.2109
C 1.1401 -0.0781 0.6045
C -2.4544 0.2984 0.1978
C -1.2363 0.8450 0.2304
C 0.6988 -0.8306 1.8537
F 1.6760 -0.5956 -3.1185
H -3.3106 0.7987 0.6259
H 1.1707 -2.8224 -0.7911
C 1.6524 -1.8444 -2.5685
H -1.8836 3.9003 1.7915
C -2.1784 2.9326 1.3891
H 1.6158 0.8571 0.9026
H 2.6869 -0.2545 -0.8920
H -2.9160 3.1044 0.6061
H -2.6350 -0.6591 -0.2674
C -0.0250 0.1870 -0.3739
C 2.0918 -0.9122 -0.2582

Structure: C=C(CC)[C@@H]1C[C@@H](C(F)F)C[C@@H]1C